**Enthalpies of isomers (calculated, isolated molecules, 298.15 K, machine-learned potential, ±0.2 kcal/mol)**

C11H16N2O2S2

{"isomer": "C=C(/C(=N\\[C@@H]1CCNCS1)C(=O)O)[C@H]1CCS1", "relative_enthalpy_kcal_per_mol": 0.0}
{"isomer": "C=C(/C(=N\\[C@@H]1CCNCS1)C(=O)O)[C@@H]1CCS1", "relative_enthalpy_kcal_per_mol": 3.9}
{"isomer": "C=C(/C(=N/[C@@H]1CCNCS1)C(=O)O)[C@@H]1CCS1", "relative_enthalpy_kcal_per_mol": 5.5}
{"isomer": "C=C(/C(=N/[C@@H]1CCNCS1)C(=O)O)[C@H]1CCS1", "relative_enthalpy_kcal_per_mol": 5.7}

C10H12O2

{"isomer": "C#C[C@@H]1CC[C@@H](CC(C)=O)C1=O", "relative_enthalpy_kcal_per_mol": 0.0}
{"isomer": "C#C[C@@H]1CC[C@H](CC(C)=O)C1=O", "relative_enthalpy_kcal_per_mol": 1.0}

C6H9F3O2

{"isomer": "COC/C=C(/C)OC(F)(F)F", "relative_enthalpy_kcal_per_mol": 0.0}
{"isomer": "COC/C=C(\\C)OC(F)(F)F", "relative_enthalpy_kcal_per_mol": 1.3}